# Electron affinities of radicals, computed (isolated molecules, 298.15 K, from a machine-learned potential, ±0.5 kcal/mol)

radical: anion; electron affinity (kcal/mol)
[S]CCCCCCc1ccccc1: [S-]CCCCCCc1ccccc1; 51.1
CC(C)C[C](O)C#N: CC(C)C[C-](O)C#N; 25.4
CC(C)CC([O])C#N: CC(C)CC([O-])C#N; 66.5
C[Si](C)(C)c1ccc(Cl)c([O])c1: C[Si](C)(C)c1ccc(Cl)c([O-])c1; 60.9
C=CC(=O)[CH]CC(=O)C#CC: C=CC(=O)[CH-]CC(=O)C#CC; 48.8
C=CC(=O)C[CH]C(=O)C#CC: C=CC(=O)C[CH-]C(=O)C#CC; 56.3
CN(C)C[N]c1cccc(CO)c1: CN(C)C[N-]c1cccc(CO)c1; 44.6
CN(C)CNc1cccc(C[O])c1: CN(C)CNc1cccc(C[O-])c1; 48.0